**Calculated geometry and vibrations (gas phase, Å, at the energy minimum)**

**COC(=O)C1(NN)CCC1, C6H12N2O2**

Vibrational wavenumbers, cm⁻¹: 54, 114, 128, 158, 164, 205, 244, 258, 338, 344, 382, 431, 479, 556, 688, 740, 809, 810, 832, 889, 922, 949, 960, 994, 1027, 1063, 1119, 1142, 1160, 1185, 1213, 1217, 1223, 1264, 1280, 1286, 1296, 1329, 1353, 1470, 1478, 1483, 1497, 1500, 1508, 1511, 1660, 1769, 3065, 3070, 3088, 3096, 3128, 3146, 3148, 3163, 3179, 3459, 3473, 3591
Zero-point energy: 118.8 kcal/mol
Entropy at 298.15 K (vibrations below 60 cm^-1 counted as 60): 417.1 J/(mol K)
Rotational constants (GHz): 1.856, 1.149, 0.854

22
COC(=O)C1(NN)CCC1 C6H12N2O2
C -0.076 0.344 0.373
C 1.072 1.222 -0.166
C 0.101 2.424 -0.182
C -0.284 -1.043 -0.197
H 1.227 -0.187 3.224
O -0.000 -1.116 -1.503
H 0.171 3.012 0.728
C -0.253 -2.394 -2.098
H -1.304 -2.652 -2.003
O -0.705 -1.980 0.442
H -0.964 -0.057 2.124
H 0.141 3.082 -1.046
C -1.073 1.423 -0.125
H 0.703 -1.464 2.328
H -1.450 1.181 -1.116
H -1.902 1.635 0.547
H 0.347 -3.160 -1.614
H 1.362 0.920 -1.169
H 0.024 -2.290 -3.140
N -0.075 0.328 1.820
H 1.942 1.266 0.481
N 0.997 -0.494 2.291

**O=C(/C=C\[C@@H](O)c1ccccc1)OC(F)(F)F, C11H9F3O3**

Vibrational wavenumbers, cm⁻¹: 16, 31, 47, 63, 93, 118, 124, 186, 205, 236, 263, 294, 344, 368, 388, 410, 428, 446, 523, 532, 560, 620, 626, 633, 707, 712, 718, 769, 786, 826, 863, 867, 890, 938, 953, 996, 1010, 1012, 1018, 1048, 1052, 1072, 1107, 1152, 1174, 1198, 1218, 1219, 1246, 1264, 1283, 1292, 1306, 1347, 1377, 1383, 1453, 1490, 1530, 1634, 1650, 1697, 1824, 3090, 3169, 3181, 3188, 3195, 3202, 3209, 3217, 3832
Zero-point energy: 117.1 kcal/mol
Entropy at 298.15 K (vibrations below 60 cm^-1 counted as 60): 521.9 J/(mol K)
Rotational constants (GHz): 0.968, 0.215, 0.193

26
O=C(/C=C\[C@@H](O)c1ccccc1)OC(F)(F)F C11H9F3O3
H -1.028 -0.553 4.632
C -1.092 -0.384 3.566
H 0.335 1.460 1.102
H -3.169 0.958 -0.653
H -2.842 -1.390 0.841
H -0.851 1.222 -0.926
O 2.637 -0.183 -2.551
C -1.346 0.285 -0.678
O -2.692 0.284 -1.143
C -2.110 -0.861 1.435
C 3.681 0.700 -2.602
H -2.688 -1.791 3.277
H 0.891 -1.831 -2.370
C 0.555 -0.937 -1.868
C -2.025 -1.080 2.804
F 4.225 0.896 -1.413
C -0.326 0.753 1.583
C -1.261 0.058 0.818
F 4.590 0.164 -3.397
C 1.535 0.151 -1.773
O 1.465 1.172 -1.154
H 0.478 1.080 3.543
C -0.244 0.532 2.954
F 3.321 1.870 -3.104
C -0.695 -0.858 -1.397
H -1.344 -1.716 -1.527

**C=C(C)/C=C\C=C\S, C7H10S**

Vibrational wavenumbers, cm⁻¹: 53, 100, 104, 178, 253, 259, 312, 316, 358, 379, 458, 546, 684, 701, 794, 804, 829, 840, 906, 946, 956, 992, 1004, 1033, 1069, 1123, 1250, 1296, 1324, 1352, 1405, 1437, 1470, 1495, 1514, 1601, 1653, 1669, 2703, 3036, 3104, 3128, 3135, 3146, 3158, 3171, 3217, 3238
Zero-point energy: 92.2 kcal/mol
Entropy at 298.15 K (vibrations below 60 cm^-1 counted as 60): 400.1 J/(mol K)
Rotational constants (GHz): 5.083, 0.610, 0.547

18
C=C(C)/C=C\C=C\S C7H10S
H -3.671 -0.419 1.220
H 3.364 0.797 -1.076
H 0.301 -2.406 -0.361
H 2.088 -1.060 -0.832
H -0.043 1.543 1.115
C -1.175 -1.012 0.297
C 0.146 -1.345 -0.194
C 1.369 0.899 -0.376
H 0.596 2.833 0.095
C 1.202 -0.549 -0.472
H -1.860 -3.009 0.327
H -1.436 0.017 0.493
S -3.725 -1.750 1.099
C 0.264 1.797 0.100
C -2.095 -1.968 0.515
C 2.554 1.425 -0.730
H 2.734 2.489 -0.677
H -0.613 1.719 -0.543

**C(=N/c1ccc2sccc2c1)/[C@@H]1Cc2ccccc2O1, C17H13NOS**

Vibrational wavenumbers, cm⁻¹: 16, 27, 30, 56, 99, 133, 196, 201, 246, 270, 298, 344, 356, 417, 418, 426, 442, 471, 514, 537, 546, 580, 604, 613, 631, 658, 699, 706, 724, 740, 763, 764, 774, 807, 832, 849, 864, 873, 880, 901, 905, 930, 947, 957, 965, 990, 1034, 1036, 1051, 1068, 1110, 1120, 1135, 1157, 1168, 1168, 1190, 1198, 1240, 1252, 1265, 1275, 1312, 1335, 1339, 1350, 1358, 1362, 1410, 1454, 1473, 1491, 1500, 1520, 1541, 1594, 1645, 1646, 1661, 1716, 3035, 3063, 3111, 3118, 3182, 3183, 3191, 3192, 3206, 3207, 3214, 3216, 3248
Zero-point energy: 160.6 kcal/mol
Entropy at 298.15 K (vibrations below 60 cm^-1 counted as 60): 526.2 J/(mol K)
Rotational constants (GHz): 0.672, 0.147, 0.134

33
C(=N/c1ccc2sccc2c1)/[C@@H]1Cc2ccccc2O1 C17H13NOS
H -0.934 1.092 -0.204
H 3.602 1.968 -2.811
N -0.447 -2.460 -1.207
H 0.078 -1.463 -2.887
H -1.232 0.840 -1.928
S -1.030 -2.520 4.668
O 1.687 0.247 -1.947
C -2.358 -1.446 4.423
H -0.686 3.933 -1.200
C 1.272 4.333 -2.007
C -1.633 -1.794 2.247
H 1.087 -3.835 0.400
C 0.270 -3.326 2.314
H 0.893 -0.380 -0.150
C 0.550 -0.185 -1.167
H 3.253 4.436 -2.817
C 0.343 -3.264 0.938
C -0.542 -2.450 0.205
C -1.530 -1.726 0.848
C -2.571 -1.144 3.117
C 2.468 3.783 -2.462
C 2.677 2.404 -2.464
H -2.917 -1.095 5.275
C 0.028 -1.442 -1.800
C -0.722 -2.589 2.966
H 0.962 -3.941 2.873
H -2.228 -1.133 0.273
C -0.454 0.988 -1.175
H -3.359 -0.491 2.776
C 0.246 3.507 -1.546
C 0.443 2.137 -1.544
H 1.139 5.405 -2.012
C 1.646 1.611 -1.997

**C=Cc1cnccc1N(C)C, C9H12N2**

Vibrational wavenumbers, cm⁻¹: 85, 121, 126, 155, 207, 264, 264, 309, 334, 372, 378, 425, 509, 562, 588, 612, 682, 744, 794, 826, 844, 934, 949, 981, 991, 1033, 1045, 1081, 1096, 1125, 1162, 1178, 1210, 1231, 1239, 1280, 1316, 1343, 1374, 1443, 1448, 1455, 1476, 1496, 1508, 1510, 1523, 1538, 1598, 1631, 1677, 2972, 2980, 3088, 3090, 3137, 3148, 3157, 3162, 3168, 3172, 3219, 3243
Zero-point energy: 122.4 kcal/mol
Entropy at 298.15 K (vibrations below 60 cm^-1 counted as 60): 413.7 J/(mol K)
Rotational constants (GHz): 1.368, 1.155, 0.666

23
C=Cc1cnccc1N(C)C C9H12N2
H -0.438 -2.071 1.575
H 2.534 0.058 0.961
C 0.534 0.177 0.145
N 1.904 0.516 -2.305
H 3.634 0.344 -1.210
H -1.717 -1.044 2.254
H -3.486 0.295 -2.065
H -2.021 -0.385 -2.962
C 0.618 0.153 2.564
N -0.164 0.018 1.351
C 2.553 0.352 -1.152
C -1.634 0.509 -1.086
H 1.303 -0.690 2.726
C 0.572 0.535 -2.228
H 1.194 1.075 2.537
C 1.928 0.191 0.078
H -0.067 0.197 3.408
C -1.027 -1.158 1.420
H -2.074 0.972 -0.210
C -2.420 0.121 -2.094
H 0.046 0.734 -3.153
C -0.172 0.369 -1.060
H -1.601 -1.269 0.507

**O=CC[C@@H](CCC1CC1)[N+](=O)[O-], C8H13NO3**

Vibrational wavenumbers, cm⁻¹: 25, 50, 66, 82, 96, 151, 168, 178, 247, 251, 308, 348, 372, 508, 514, 618, 707, 728, 766, 778, 803, 824, 845, 907, 921, 937, 956, 992, 1001, 1052, 1075, 1086, 1121, 1133, 1142, 1166, 1204, 1215, 1230, 1260, 1291, 1312, 1347, 1357, 1383, 1405, 1418, 1422, 1436, 1460, 1476, 1481, 1497, 1522, 1608, 1781, 2947, 3024, 3033, 3055, 3071, 3080, 3108, 3142, 3145, 3150, 3151, 3228, 3241
Zero-point energy: 130.7 kcal/mol
Entropy at 298.15 K (vibrations below 60 cm^-1 counted as 60): 469.9 J/(mol K)
Rotational constants (GHz): 1.097, 0.707, 0.532

25
O=CC[C@@H](CCC1CC1)[N+](=O)[O-] C8H13NO3
O -1.434 1.391 1.756
H 3.756 0.104 2.113
H 1.467 0.866 2.812
H -0.950 -2.096 -1.227
H 1.217 -1.328 -0.233
C 0.261 -1.167 0.266
H -1.810 -0.894 -0.293
H 1.524 -0.875 2.657
H -2.718 -0.020 -2.491
C -0.599 -0.085 -1.856
H 0.484 0.981 0.449
C -0.852 -1.106 -0.777
H -0.520 2.128 -2.090
H -1.548 0.554 -3.763
C 0.403 0.105 1.085
N -0.860 0.320 1.879
C 2.895 0.193 1.429
H 0.096 -1.998 0.952
C 1.547 0.054 2.082
O 3.064 0.401 0.252
O -1.222 -0.590 2.610
C -1.126 1.317 -1.715
H 0.360 -0.180 -2.351
C -1.738 0.376 -2.716
H -1.699 1.550 -0.830